Proton affinities, calculated (gas phase, 298.15 K, ±2 kJ/mol)

**Cc1ccc(-c2ccc(P(C)C)o2)cc1**

| ion formed | atom | proton affinity (kJ/mol) |
| --- | --- | --- |
| Cc1ccc(-c2ccc([PH+](C)C)o2)cc1 | P | 956 |

**Cc1ccc(C(=O)OO)o1**

| ion formed | atom | proton affinity (kJ/mol) |
| --- | --- | --- |
| Cc1ccc(C(=[OH+])OO)o1 | O | 836 |

**Cc1ccc(N(C)C)o1**

| ion formed | atom | proton affinity (kJ/mol) |
| --- | --- | --- |
| Cc1ccc([NH+](C)C)o1 | N | 921 |